Geometry and vibrations, computed (isolated molecules, Å, at the energy minimum)

CSCNC[C@H]1[C@H](NN)[C@H](/C=N\O)C[C@@H]1OC(F)(F)F, C10H19F3N4O2S

Vibrational wavenumbers, cm⁻¹: 13, 26, 28, 31, 40, 59, 71, 88, 102, 119, 127, 144, 174, 183, 200, 221, 230, 252, 275, 305, 314, 323, 346, 386, 421, 452, 469, 477, 519, 561, 574, 602, 630, 656, 667, 680, 736, 753, 784, 795, 812, 838, 876, 893, 896, 906, 924, 932, 968, 976, 998, 1015, 1028, 1036, 1058, 1086, 1108, 1118, 1126, 1145, 1158, 1182, 1184, 1209, 1230, 1241, 1270, 1277, 1285, 1299, 1305, 1312, 1317, 1324, 1328, 1333, 1344, 1354, 1358, 1380, 1396, 1409, 1435, 1471, 1480, 1487, 1496, 1497, 1516, 1529, 1676, 1702, 2970, 2990, 3046, 3057, 3067, 3077, 3080, 3090, 3093, 3118, 3135, 3139, 3152, 3200, 3460, 3479, 3525, 3580, 3846
Zero-point energy: 8.583 eV
Entropy at 298.15 K (vibrations below 60 cm^-1 counted as 60): 649.6 J/(mol K)
Rotational constants (GHz): 0.290, 0.237, 0.171

39
CSCNC[C@H]1[C@H](NN)[C@H](/C=N\O)C[C@@H]1OC(F)(F)F
C -2.76 3.31 -0.24
S -2.36 2.91 1.47
C -0.59 3.28 1.43
N 0.14 2.37 0.57
C 0.39 1.07 1.18
C 0.93 0.10 0.14
C 1.32 -1.26 0.74
N 2.17 -2.07 -0.13
N 3.39 -1.38 -0.41
C -0.04 -1.94 0.91
C 0.02 -3.42 1.14
N -0.96 -4.15 1.51
O -2.13 -3.38 1.65
C -0.84 -1.53 -0.36
C -0.17 -0.25 -0.87
O 0.41 -0.56 -2.18
C 0.48 0.45 -3.05
F 1.03 0.00 -4.16
F 1.22 1.48 -2.60
F -0.72 0.96 -3.34
H -2.12 2.74 -0.92
H -3.80 3.03 -0.40
H -2.64 4.37 -0.43
H -0.27 3.25 2.48
H -0.46 4.30 1.06
H 1.01 2.79 0.28
H -0.57 0.71 1.57
H 1.08 1.13 2.03
H 1.79 0.57 -0.35
H 1.85 -1.14 1.68
H 1.67 -2.25 -1.00
H 4.10 -2.08 -0.56
H 3.31 -0.84 -1.26
H -0.54 -1.50 1.78
H 0.96 -3.94 1.01
H -2.76 -4.04 1.95
H -1.89 -1.37 -0.13
H -0.78 -2.29 -1.13
H -0.86 0.58 -1.00

CSCNC[C@H]1[C@H](NN)[C@@H](/C=N\O)C[C@H]1OC(F)(F)F, C10H19F3N4O2S

Vibrational wavenumbers, cm⁻¹: 22, 25, 34, 45, 52, 62, 75, 82, 100, 130, 151, 161, 171, 190, 201, 224, 229, 250, 273, 322, 324, 360, 393, 399, 426, 434, 454, 480, 520, 563, 599, 602, 632, 649, 665, 677, 698, 742, 754, 796, 805, 827, 866, 886, 890, 909, 910, 973, 979, 990, 997, 1010, 1025, 1036, 1044, 1082, 1100, 1124, 1141, 1164, 1171, 1176, 1210, 1226, 1229, 1240, 1262, 1270, 1302, 1305, 1320, 1323, 1325, 1331, 1336, 1340, 1357, 1360, 1382, 1403, 1409, 1421, 1423, 1461, 1477, 1488, 1493, 1513, 1516, 1524, 1671, 1705, 2995, 3034, 3045, 3053, 3057, 3072, 3078, 3104, 3116, 3123, 3127, 3134, 3145, 3159, 3471, 3491, 3526, 3586, 3843
Zero-point energy: 8.607 eV
Entropy at 298.15 K (vibrations below 60 cm^-1 counted as 60): 644.9 J/(mol K)
Rotational constants (GHz): 0.349, 0.206, 0.146

39
CSCNC[C@H]1[C@H](NN)[C@@H](/C=N\O)C[C@H]1OC(F)(F)F
C 1.59 -0.92 4.17
S 0.65 -2.40 3.77
C -0.96 -1.68 3.27
N -1.16 -1.37 1.88
C -0.20 -0.42 1.33
C -0.65 0.09 -0.02
C 0.36 1.02 -0.69
N 0.60 2.25 0.04
N -0.56 3.08 0.03
C -0.20 1.16 -2.13
C 0.88 1.47 -3.11
N 1.31 2.62 -3.46
O 0.61 3.66 -2.80
C -0.93 -0.17 -2.41
C -0.89 -0.96 -1.09
O 0.27 -1.84 -1.09
C 0.03 -3.11 -1.40
F -0.58 -3.25 -2.59
F -0.76 -3.72 -0.50
F 1.17 -3.77 -1.44
H 1.04 -0.30 4.88
H 1.84 -0.33 3.28
H 2.51 -1.25 4.64
H -1.11 -0.78 3.87
H -1.70 -2.42 3.57
H -1.12 -2.23 1.34
H -0.14 0.43 2.01
H 0.80 -0.85 1.25
H -1.58 0.64 0.09
H 1.33 0.50 -0.73
H 1.38 2.73 -0.38
H -0.55 3.61 0.89
H -0.52 3.73 -0.74
H -0.91 1.98 -2.12
H 1.42 0.66 -3.59
H 0.98 4.44 -3.22
H -0.47 -0.75 -3.21
H -1.97 0.01 -2.69
H -1.78 -1.56 -0.91

COCC/C(=N/Cc1ccc(F)cc1)OC, C12H16FNO2

Vibrational wavenumbers, cm⁻¹: 19, 34, 44, 66, 92, 114, 116, 127, 187, 220, 226, 239, 257, 315, 335, 349, 373, 418, 424, 479, 483, 508, 556, 627, 648, 698, 714, 773, 776, 829, 839, 853, 857, 951, 979, 988, 1005, 1030, 1035, 1064, 1112, 1117, 1135, 1165, 1180, 1182, 1184, 1193, 1218, 1225, 1250, 1262, 1273, 1283, 1297, 1312, 1329, 1370, 1389, 1417, 1447, 1480, 1484, 1484, 1500, 1506, 1512, 1514, 1526, 1529, 1554, 1645, 1658, 1728, 2996, 3002, 3031, 3042, 3045, 3061, 3088, 3092, 3129, 3139, 3144, 3161, 3178, 3193, 3209, 3214
Zero-point energy: 7.242 eV
Entropy at 298.15 K (vibrations below 60 cm^-1 counted as 60): 537.5 J/(mol K)
Rotational constants (GHz): 0.806, 0.313, 0.260

32
COCC/C(=N/Cc1ccc(F)cc1)OC
C 1.23 -1.20 -2.63
O 1.77 -0.38 -1.62
C 1.58 0.99 -1.90
C 1.99 1.79 -0.68
C 1.12 1.41 0.49
N -0.07 1.85 0.51
C -0.95 1.40 1.57
C -1.78 0.21 1.15
C -1.25 -0.81 0.35
C -2.01 -1.92 0.00
C -3.31 -2.00 0.45
F -4.05 -3.07 0.12
C -3.88 -1.01 1.24
C -3.10 0.09 1.57
O 1.58 0.58 1.45
C 2.90 0.04 1.36
H 0.15 -1.04 -2.73
H 1.42 -2.24 -2.35
H 1.71 -1.00 -3.60
H 2.18 1.27 -2.78
H 0.53 1.19 -2.12
H 3.05 1.65 -0.48
H 1.82 2.84 -0.89
H -0.40 1.15 2.48
H -1.63 2.22 1.81
H -0.23 -0.74 0.00
H -1.60 -2.71 -0.61
H -4.91 -1.11 1.56
H -3.54 0.88 2.18
H 3.04 -0.49 0.42
H 3.65 0.82 1.48
H 2.98 -0.65 2.19

C=Cc1ccc(CCO)o1, C8H10O2

Vibrational wavenumbers, cm⁻¹: 34, 84, 119, 138, 185, 232, 307, 339, 372, 479, 500, 581, 602, 670, 712, 741, 804, 853, 877, 923, 934, 972, 993, 1008, 1020, 1048, 1073, 1094, 1193, 1216, 1225, 1270, 1295, 1317, 1365, 1384, 1411, 1430, 1443, 1469, 1520, 1576, 1635, 1692, 3026, 3051, 3110, 3117, 3162, 3184, 3254, 3259, 3267, 3810
Zero-point energy: 4.487 eV
Entropy at 298.15 K (vibrations below 60 cm^-1 counted as 60): 407.5 J/(mol K)
Rotational constants (GHz): 2.509, 0.815, 0.706

20
C=Cc1ccc(CCO)o1
C 2.81 0.19 1.86
C 1.96 -0.84 1.83
C 0.68 -0.83 1.17
C -0.28 -1.79 1.03
C -1.34 -1.20 0.27
C -0.95 0.07 0.00
C -1.55 1.18 -0.78
C -0.85 1.36 -2.13
O -0.99 0.22 -2.96
O 0.28 0.31 0.54
H 3.76 0.11 2.37
H 2.58 1.12 1.37
H 2.22 -1.78 2.32
H -0.23 -2.79 1.43
H -2.27 -1.65 -0.03
H -2.60 0.96 -0.96
H -1.48 2.11 -0.22
H -1.30 2.19 -2.67
H 0.21 1.60 -1.96
H -0.66 -0.54 -2.46

CN(C)COC(=O)[C@H](O)C1CC1, C8H15NO3

Vibrational wavenumbers, cm⁻¹: 35, 45, 80, 83, 105, 164, 215, 237, 243, 255, 268, 325, 371, 391, 421, 440, 472, 587, 616, 658, 764, 794, 815, 839, 848, 863, 918, 980, 1010, 1052, 1063, 1066, 1079, 1088, 1106, 1126, 1141, 1178, 1192, 1206, 1224, 1241, 1266, 1299, 1354, 1362, 1380, 1392, 1414, 1448, 1460, 1463, 1470, 1487, 1500, 1510, 1514, 1514, 1532, 1772, 2981, 2988, 3037, 3084, 3088, 3106, 3128, 3141, 3146, 3155, 3178, 3180, 3236, 3253, 3732
Zero-point energy: 6.334 eV
Entropy at 298.15 K (vibrations below 60 cm^-1 counted as 60): 473.6 J/(mol K)
Rotational constants (GHz): 1.485, 0.610, 0.523

27
CN(C)COC(=O)[C@H](O)C1CC1
C 0.80 -2.25 -0.63
N 0.24 -1.76 -1.88
C -1.20 -1.90 -1.93
C 0.70 -0.47 -2.26
O 0.20 0.60 -1.37
C 1.01 1.01 -0.41
O 2.15 0.65 -0.24
C 0.33 2.00 0.53
O 1.28 2.48 1.45
C -0.83 1.31 1.22
C -1.21 1.72 2.61
C -0.55 0.39 2.37
H 0.56 -3.31 -0.54
H 1.88 -2.13 -0.64
H 0.39 -1.72 0.24
H -1.70 -1.35 -1.13
H -1.46 -2.95 -1.84
H -1.57 -1.54 -2.89
H 0.30 -0.20 -3.23
H 1.78 -0.43 -2.24
H -0.05 2.83 -0.07
H 2.09 1.99 1.27
H -1.63 1.03 0.55
H -2.26 1.73 2.85
H -0.60 2.48 3.07
H -1.15 -0.51 2.46
H 0.48 0.29 2.69

CS(=O)(=O)c1c(O)cc2c(c1F)[C@H](O)SC[C@@H]2O, C10H11FO5S2

Vibrational wavenumbers, cm⁻¹: 47, 51, 74, 109, 114, 146, 192, 214, 220, 226, 240, 252, 274, 286, 316, 333, 356, 363, 388, 416, 440, 473, 517, 524, 547, 570, 610, 613, 630, 648, 681, 703, 736, 752, 785, 794, 820, 857, 885, 899, 968, 984, 985, 1006, 1068, 1090, 1100, 1158, 1178, 1196, 1221, 1249, 1269, 1293, 1313, 1325, 1349, 1350, 1362, 1382, 1403, 1416, 1457, 1466, 1468, 1485, 1515, 1523, 1620, 1686, 3061, 3063, 3074, 3093, 3128, 3167, 3187, 3202, 3532, 3683, 3798
Zero-point energy: 5.764 eV
Entropy at 298.15 K (vibrations below 60 cm^-1 counted as 60): 539.3 J/(mol K)
Rotational constants (GHz): 0.717, 0.230, 0.198

29
CS(=O)(=O)c1c(O)cc2c(c1F)[C@H](O)SC[C@@H]2O
C 0.24 0.88 3.88
S 1.10 -0.46 3.14
O 2.49 -0.15 3.10
O 0.67 -1.66 3.81
C 0.45 -0.56 1.50
C -0.27 -1.67 1.04
O -0.55 -2.75 1.78
C -0.73 -1.67 -0.28
C -0.49 -0.61 -1.13
C 0.23 0.51 -0.69
C 0.68 0.50 0.61
F 1.34 1.57 1.07
C 0.47 1.68 -1.59
O -0.75 2.42 -1.65
S 1.08 1.19 -3.22
C 0.18 -0.37 -3.52
C -0.98 -0.64 -2.56
O -2.08 0.21 -2.77
H 0.60 0.93 4.90
H -0.83 0.67 3.86
H 0.48 1.80 3.34
H -0.17 -2.62 2.67
H -1.29 -2.54 -0.62
H 1.26 2.31 -1.18
H -0.62 3.11 -2.31
H -0.21 -0.33 -4.53
H 0.90 -1.19 -3.45
H -1.34 -1.65 -2.78
H -1.85 1.09 -2.43